Geometry (computed, gas phase, Å, at the energy minimum)

35
C14H13FN4O2S
C 2.200 0.927 -1.984
N 1.207 0.569 -1.111
O 1.217 -0.174 1.771
N -1.410 5.423 4.826
H -1.312 -0.649 -0.663
H 0.423 2.366 -0.272
C 0.783 -1.747 -3.891
H 0.345 -1.249 -4.760
H 1.647 -2.303 -4.253
N 2.236 0.177 -3.057
C 0.384 1.938 2.261
C 1.202 -0.717 -2.898
O -0.802 4.739 5.938
C -0.206 3.672 5.425
C 0.551 -0.492 -1.720
C 0.775 1.375 -0.029
C 0.023 2.728 3.101
C -0.236 -2.699 -3.254
H 2.860 1.750 -1.765
H -0.782 -3.248 -4.019
C -1.381 -2.664 1.112
H 0.270 -3.427 -2.619
H -1.084 -3.340 1.910
F -2.213 -2.832 -1.949
C 0.809 1.003 1.265
C -1.237 -1.949 -2.396
H -1.750 -1.181 -2.981
C -0.404 3.652 4.081
S 0.048 -2.488 0.027
H 0.317 3.015 6.094
C -0.586 -1.275 -1.187
H -1.649 -1.702 1.543
N -1.162 4.776 3.787
H 1.135 -0.886 1.104
H -2.218 -3.087 0.564

Structure: CS[C@H]1c2c(ncn2/C=C(\O)C#Cc2conn2)CC[C@H]1F